Geometry and vibrations, calculated (gas phase, Å, at the energy minimum)

COC(=O)C1(/C=N\O)CC1, C6H9NO3:

19
COC(=O)C1(/C=N\O)CC1
O 2.07 -0.01 -0.75
H 3.00 1.71 0.94
H -2.22 0.90 -0.36
C -1.17 -0.68 0.76
O -2.62 -0.99 -1.71
H -1.00 1.52 0.86
C -0.40 -0.70 -1.75
H 2.52 1.34 2.62
H -1.90 -1.42 0.49
H -0.68 -0.81 1.71
H 3.22 0.07 1.58
H -3.25 -1.32 -2.35
C 1.13 0.15 -0.02
N -1.41 -1.09 -2.43
C -1.36 0.70 0.26
C -0.28 -0.18 -0.37
O 1.25 0.63 1.23
C 2.59 0.96 1.61
H 0.53 -0.78 -2.30

Harmonic vibrations (cm^-1): 55, 78, 132, 162, 166, 261, 275, 280, 328, 347, 418, 462, 510, 592, 762, 768, 794, 820, 852, 893, 923, 943, 1007, 1026, 1042, 1072, 1108, 1182, 1187, 1214, 1225, 1320, 1337, 1357, 1408, 1460, 1480, 1496, 1499, 1510, 1720, 1780, 3067, 3150, 3176, 3177, 3180, 3198, 3274, 3284, 3849
Zero-point energy: 95.2 kcal/mol
Entropy at 298.15 K (vibrations below 60 cm^-1 counted as 60): 413.3 J/(mol K)
Rotational constants (GHz): 3.151, 0.833, 0.697

COC(=O)[C@]1(/C=N/O)CN[C@H](NCc2ccccc2)C[C@H]1F, C15H20FN3O3:

42
COC(=O)[C@]1(/C=N/O)CN[C@H](NCc2ccccc2)C[C@H]1F
H -2.12 2.20 -1.15
H -1.93 -2.27 0.43
H 1.75 2.93 -5.46
H -1.87 1.88 -3.43
H 2.69 3.76 -3.32
H 1.05 -1.70 5.44
C -0.12 2.35 -4.58
C 1.16 2.88 -4.55
C 0.09 -1.99 1.18
C 0.94 3.29 -2.18
H 2.04 -1.21 1.64
C 0.53 -3.40 0.94
H -0.46 -2.60 5.11
C -1.06 -1.65 0.21
H 1.54 1.00 1.04
C -0.36 2.76 -2.20
N 0.27 -4.30 1.80
H -1.43 3.73 -0.64
N -0.43 2.13 0.17
F -0.62 -2.00 -1.08
H -1.90 0.07 1.14
O 0.74 -5.55 1.38
H 0.49 -6.12 2.11
H -0.90 2.29 1.04
O 0.56 -1.81 3.49
C -1.41 -0.18 0.19
C -1.18 2.72 -0.94
O -1.60 -1.76 2.90
C 1.25 -1.02 0.92
C -0.43 -1.84 2.60
H 1.35 3.64 -1.25
C -0.17 0.71 0.03
H -2.12 -0.01 -0.62
H 1.64 -1.23 -0.09
N 0.77 0.34 1.07
C 0.14 -1.73 4.85
C -0.88 2.29 -3.41
H -0.54 1.98 -5.50
H 1.05 -3.64 0.02
H -0.46 -0.83 5.01
C 1.69 3.35 -3.35
H 0.25 0.55 -0.97

Harmonic vibrations (cm^-1): 14, 21, 28, 48, 54, 76, 92, 127, 140, 156, 158, 165, 179, 186, 231, 280, 291, 307, 326, 358, 359, 369, 383, 405, 411, 417, 439, 473, 498, 518, 540, 585, 614, 628, 680, 710, 714, 752, 768, 790, 815, 850, 860, 862, 896, 928, 940, 951, 955, 990, 990, 992, 1006, 1018, 1023, 1028, 1047, 1059, 1089, 1106, 1115, 1125, 1167, 1172, 1175, 1184, 1191, 1195, 1207, 1228, 1237, 1252, 1269, 1278, 1288, 1312, 1327, 1338, 1350, 1356, 1377, 1380, 1396, 1405, 1425, 1438, 1463, 1474, 1479, 1488, 1496, 1504, 1507, 1508, 1510, 1534, 1635, 1654, 1699, 1789, 2977, 2980, 2984, 3057, 3065, 3066, 3110, 3112, 3122, 3140, 3149, 3169, 3180, 3182, 3189, 3197, 3207, 3518, 3534, 3842
Zero-point energy: 217.9 kcal/mol
Entropy at 298.15 K (vibrations below 60 cm^-1 counted as 60): 627.5 J/(mol K)
Rotational constants (GHz): 0.575, 0.138, 0.126

COC(=O)[C@]1(/C=N/O)CN[C@H](NCc2ccccc2)C[C@@H]1F, C15H20FN3O3:

42
COC(=O)[C@]1(/C=N/O)CN[C@H](NCc2ccccc2)C[C@@H]1F
H 2.62 -4.17 -3.52
H -2.03 -2.42 0.55
C -0.43 -2.12 -0.81
C -0.96 0.30 3.01
H -0.21 0.37 -3.25
H -2.43 0.07 0.97
N -1.35 -1.33 -3.30
C -1.22 2.81 2.81
H 0.96 1.01 -1.20
N -0.66 -0.59 1.90
H -0.73 -1.56 2.19
H -0.51 -0.12 3.91
H -0.76 1.52 0.26
C 0.30 -1.01 -1.57
C -1.44 -0.34 0.69
C 0.96 1.85 2.51
H -0.67 -2.94 -1.49
O -1.90 -0.74 -4.45
H -1.34 4.94 2.60
H 3.52 -3.35 -2.22
O 1.60 -2.70 -2.61
C 0.49 0.20 -0.65
O 2.70 -0.88 -1.88
C -0.69 4.08 2.58
C 2.85 -3.22 -3.06
H 1.15 -0.08 0.18
H 1.07 5.21 2.12
H 1.60 0.97 2.47
H 2.54 3.22 2.06
C -1.66 -1.63 -0.10
C 0.66 4.23 2.31
H -2.42 -1.43 -0.85
C 1.68 -1.50 -2.02
H -2.55 -1.39 -4.73
H -2.27 2.69 3.01
F 0.47 -2.64 0.13
H -2.04 0.39 3.19
C -0.40 1.68 2.78
H 3.31 -2.55 -3.78
N -0.83 0.63 -0.20
C -0.46 -0.58 -2.80
C 1.49 3.11 2.27

Harmonic vibrations (cm^-1): 15, 30, 44, 48, 58, 61, 96, 105, 122, 138, 155, 162, 191, 214, 227, 268, 288, 295, 325, 354, 360, 377, 392, 398, 412, 419, 439, 475, 501, 522, 565, 570, 626, 628, 694, 709, 718, 753, 763, 784, 811, 823, 849, 864, 913, 921, 927, 939, 953, 972, 984, 991, 1003, 1008, 1018, 1027, 1039, 1048, 1087, 1092, 1110, 1112, 1142, 1167, 1172, 1184, 1186, 1195, 1200, 1222, 1238, 1251, 1265, 1282, 1291, 1310, 1319, 1336, 1351, 1369, 1376, 1386, 1390, 1401, 1425, 1435, 1468, 1478, 1485, 1489, 1496, 1497, 1501, 1507, 1517, 1533, 1633, 1653, 1698, 1792, 2953, 2980, 3044, 3059, 3066, 3068, 3111, 3120, 3122, 3125, 3149, 3169, 3179, 3182, 3188, 3196, 3207, 3543, 3570, 3844
Zero-point energy: 217.7 kcal/mol
Entropy at 298.15 K (vibrations below 60 cm^-1 counted as 60): 631.2 J/(mol K)
Rotational constants (GHz): 0.477, 0.163, 0.157

COC(=O)C1(C=O)CCCCCC1, C10H16O3:

29
COC(=O)C1(C=O)CCCCCC1
H 1.30 0.02 -3.92
H 0.56 0.01 2.41
C -0.40 1.89 1.89
H 1.10 -1.74 -3.95
C 1.02 0.44 0.33
H -0.20 2.70 1.18
O -0.69 -0.73 -2.38
C 1.66 -0.92 -3.51
H -2.50 2.16 1.66
C 0.19 -0.79 -0.13
C -1.97 0.56 0.33
H 2.72 -1.04 -3.70
C 0.95 -2.00 0.42
H 0.81 1.28 -0.34
H -0.38 2.34 2.88
H 1.96 -2.14 -0.00
H -3.03 0.38 0.18
H -1.80 -1.50 -0.29
H 2.07 0.21 0.20
H -1.29 -1.21 1.35
H -2.07 0.67 2.46
O 1.52 -0.93 -2.08
H -1.64 1.16 -0.52
C -1.26 -0.80 0.34
O 0.52 -2.74 1.27
C 0.75 0.88 1.77
H 1.65 1.35 2.15
C 0.25 -0.82 -1.65
C -1.79 1.33 1.64

Harmonic vibrations (cm^-1): 42, 48, 72, 108, 152, 163, 182, 234, 248, 260, 286, 321, 340, 356, 379, 440, 480, 506, 573, 693, 744, 754, 807, 822, 853, 864, 895, 941, 980, 986, 1007, 1025, 1058, 1080, 1095, 1125, 1140, 1186, 1190, 1208, 1225, 1230, 1255, 1285, 1305, 1320, 1334, 1363, 1381, 1391, 1399, 1400, 1404, 1421, 1478, 1487, 1492, 1494, 1496, 1496, 1508, 1509, 1512, 1768, 1800, 2961, 3015, 3019, 3031, 3034, 3038, 3064, 3065, 3067, 3070, 3077, 3080, 3085, 3112, 3151, 3180
Zero-point energy: 157.9 kcal/mol
Entropy at 298.15 K (vibrations below 60 cm^-1 counted as 60): 475.9 J/(mol K)
Rotational constants (GHz): 1.169, 0.576, 0.523

COC(=O)C1(C=O)COOC1, C6H8O5:

19
COC(=O)C1(C=O)COOC1
H -2.29 -2.41 -0.39
H 1.44 1.64 1.81
H 2.49 1.05 -0.36
H -0.01 0.74 2.36
H -0.73 -3.24 -0.51
C -1.36 -2.47 -0.94
O -0.68 -1.34 1.33
C -0.15 1.54 -0.73
C -0.37 -0.78 0.32
O 2.32 -0.95 -0.23
C 0.44 0.50 0.24
H -1.55 -2.67 -1.99
C 0.44 1.30 1.55
O 0.01 2.78 -0.06
H -1.20 1.33 -0.94
H 0.41 1.63 -1.67
C 1.87 0.16 -0.16
O -0.68 -1.21 -0.91
O -0.40 2.42 1.29

Harmonic vibrations (cm^-1): 58, 76, 94, 110, 154, 161, 213, 282, 317, 348, 384, 406, 472, 544, 685, 741, 801, 833, 845, 935, 964, 987, 993, 1032, 1060, 1123, 1152, 1186, 1202, 1228, 1247, 1263, 1319, 1360, 1385, 1417, 1480, 1498, 1498, 1503, 1508, 1781, 1808, 2934, 3043, 3066, 3071, 3130, 3153, 3157, 3188
Zero-point energy: 90.3 kcal/mol
Entropy at 298.15 K (vibrations below 60 cm^-1 counted as 60): 431.3 J/(mol K)
Rotational constants (GHz): 1.718, 0.870, 0.773

COC(=O)[C@]1(CCN)CCNC1, C8H16N2O2:

28
COC(=O)[C@]1(CCN)CCNC1
C 0.91 0.88 -1.22
H 0.57 -2.36 -0.42
H -0.44 2.54 -1.05
H 1.13 -1.59 -1.90
C 0.33 -1.61 -1.17
H 1.98 0.68 -1.09
H 0.69 0.79 -2.29
O -0.24 -0.73 1.81
H -2.92 -1.35 -1.39
C 0.26 -0.95 3.13
H -1.01 -1.52 -2.69
O 1.86 -0.26 1.20
C 0.13 -0.21 -0.48
H 0.51 3.39 0.94
H 1.01 -1.73 3.13
H -2.03 -2.00 -0.01
H -0.60 -1.25 3.72
C -1.95 -1.38 -0.90
H 1.64 2.22 0.97
H -1.62 0.69 -1.35
H -1.80 0.41 0.38
N 0.70 2.44 0.67
C -1.39 -0.00 -0.54
C 0.59 2.30 -0.78
H 1.24 2.98 -1.34
H 0.69 -0.04 3.53
C 0.69 -0.36 0.92
N -0.94 -1.98 -1.79

Harmonic vibrations (cm^-1): 44, 65, 96, 124, 153, 168, 205, 214, 256, 280, 306, 334, 359, 378, 436, 478, 578, 612, 710, 765, 779, 828, 857, 876, 885, 899, 950, 964, 973, 1017, 1025, 1047, 1073, 1102, 1113, 1127, 1141, 1185, 1207, 1229, 1232, 1247, 1287, 1305, 1319, 1335, 1347, 1368, 1376, 1396, 1435, 1468, 1476, 1478, 1494, 1495, 1500, 1508, 1513, 1524, 1656, 1772, 2990, 3031, 3043, 3046, 3056, 3063, 3063, 3088, 3111, 3118, 3137, 3145, 3175, 3497, 3500, 3593
Zero-point energy: 155.9 kcal/mol
Entropy at 298.15 K (vibrations below 60 cm^-1 counted as 60): 460.0 J/(mol K)
Rotational constants (GHz): 1.081, 0.902, 0.640